Conformers, calculated (isolated molecules, atoms numbered as in the SMILES, hydrogens last, ±0.1 kcal/mol):

**c1nncc(CN[C@H]2CCO[C@H]3CCC[C@H]3C2)n1**

| conformer | shape | energy above the lowest (kcal/mol) |
| --- | --- | --- |
| 1 | C4-C5-C6-N7 26°; C5-C6-N7-C8 75°; C6-N7-C8-C9 66° | 0.00 |
| 2 | C4-C5-C6-N7 -81°; C5-C6-N7-C8 -58°; C6-N7-C8-C9 165° | 0.74 |
| 3 | C4-C5-C6-N7 -28°; C5-C6-N7-C8 -76°; C6-N7-C8-C9 170° | 0.95 |
| 4 | C4-C5-C6-N7 -142°; C5-C6-N7-C8 63°; C6-N7-C8-C9 82° | 1.07 |
| 5 | C4-C5-C6-N7 -142°; C5-C6-N7-C8 -164°; C6-N7-C8-C9 175° | 1.48 |

**c1nncc(CN[C@H]2CCO[C@H]3CCC[C@@H]3C2)n1**

| conformer | shape | energy above the lowest (kcal/mol) |
| --- | --- | --- |
| 1 | C4-C5-C6-N7 34°; C5-C6-N7-C8 96°; C6-N7-C8-C9 169° | 0.00 |
| 2 | C4-C5-C6-N7 -70°; C5-C6-N7-C8 -57°; C6-N7-C8-C9 157° | 1.88 |
| 3 | C4-C5-C6-N7 -44°; C5-C6-N7-C8 -97°; C6-N7-C8-C9 70° | 1.94 |
| 4 | C4-C5-C6-N7 -147°; C5-C6-N7-C8 66°; C6-N7-C8-C9 76° | 1.99 |
| 5 | C4-C5-C6-N7 -35°; C5-C6-N7-C8 166°; C6-N7-C8-C9 56° | 2.06 |

**c1nncc(CN[C@H]2CCO[C@@H]3CCC[C@H]3C2)n1**

| conformer | shape | energy above the lowest (kcal/mol) |
| --- | --- | --- |
| 1 | C4-C5-C6-N7 36°; C5-C6-N7-C8 93°; C6-N7-C8-C9 171° | 0.00 |
| 2 | C4-C5-C6-N7 28°; C5-C6-N7-C8 77°; C6-N7-C8-C9 71° | 0.07 |
| 3 | C4-C5-C6-N7 25°; C5-C6-N7-C8 76°; C6-N7-C8-C9 69° | 0.67 |
| 4 | C4-C5-C6-N7 -29°; C5-C6-N7-C8 -97°; C6-N7-C8-C9 68° | 0.72 |
| 5 | C4-C5-C6-N7 -34°; C5-C6-N7-C8 -71°; C6-N7-C8-C9 174° | 0.94 |

**c1nncc(CO[C@H]2CC[C@H]3CCCC[C@@H]32)n1**

| conformer | shape | energy above the lowest (kcal/mol) |
| --- | --- | --- |
| 1 | C4-C5-C6-O7 2°; C5-C6-O7-C8 -179°; C6-O7-C8-C9 73°; C10 on C11 equatorial; C8 on C16 equatorial | 0.00 |
| 2 | C4-C5-C6-O7 -5°; C5-C6-O7-C8 174°; C6-O7-C8-C9 71°; C10 on C11 equatorial; C8 on C16 equatorial | 0.01 |
| 3 | C4-C5-C6-O7 19°; C5-C6-O7-C8 77°; C6-O7-C8-C9 73°; C10 on C11 equatorial; C8 on C16 equatorial | 0.23 |
| 4 | C4-C5-C6-O7 3°; C5-C6-O7-C8 -160°; C6-O7-C8-C9 168°; C10 on C11 equatorial; C8 on C16 equatorial | 1.20 |
| 5 | C4-C5-C6-O7 -35°; C5-C6-O7-C8 -89°; C6-O7-C8-C9 75°; C10 on C11 equatorial; C8 on C16 equatorial | 1.49 |

**c1nncc(CO[C@H]2CC[C@@H]3CCCC[C@H]32)n1**

| conformer | shape | energy above the lowest (kcal/mol) |
| --- | --- | --- |
| 1 | C4-C5-C6-O7 -7°; C5-C6-O7-C8 174°; C6-O7-C8-C9 75°; C10 on C11 equatorial; C8 on C16 equatorial | 0.00 |
| 2 | C4-C5-C6-O7 20°; C5-C6-O7-C8 78°; C6-O7-C8-C9 79°; C10 on C11 equatorial; C8 on C16 equatorial | 0.12 |
| 3 | C4-C5-C6-O7 0°; C5-C6-O7-C8 179°; C6-O7-C8-C9 151°; C10 on C11 equatorial; C8 on C16 equatorial | 0.68 |
| 4 | C4-C5-C6-O7 -5°; C5-C6-O7-C8 166°; C6-O7-C8-C9 151°; C10 on C11 equatorial; C8 on C16 equatorial | 0.73 |
| 5 | C4-C5-C6-O7 -12°; C5-C6-O7-C8 -79°; C6-O7-C8-C9 151°; C10 on C11 equatorial; C8 on C16 equatorial | 0.84 |

**c1nncc(CO[C@H]2CC[C@@H]3CCCC[C@@H]32)n1**

| conformer | shape | energy above the lowest (kcal/mol) |
| --- | --- | --- |
| 1 | C4-C5-C6-O7 5°; C5-C6-O7-C8 -178°; C6-O7-C8-C9 168°; C10 on C11 axial; C8 on C16 equatorial | 0.00 |
| 2 | C4-C5-C6-O7 -4°; C5-C6-O7-C8 173°; C6-O7-C8-C9 165°; C10 on C11 axial; C8 on C16 equatorial | 0.05 |
| 3 | C4-C5-C6-O7 24°; C5-C6-O7-C8 74°; C6-O7-C8-C9 72°; C10 on C11 equatorial; C8 on C16 axial | 0.19 |
| 4 | C4-C5-C6-O7 -15°; C5-C6-O7-C8 -102°; C6-O7-C8-C9 66°; C10 on C11 axial; C8 on C16 equatorial | 0.80 |
| 5 | C4-C5-C6-O7 -53°; C5-C6-O7-C8 -76°; C6-O7-C8-C9 87°; C10 on C11 equatorial; C8 on C16 axial | 1.67 |